Reaction energies (calculated, gas phase, 298.15 K, from a machine-learned potential, ±0.7 kcal/mol)

{"reaction": "COC(=O)C(=O)CCC(=O)[SiH3] + hydrogen cyanide, C#N ⇌ COC(=O)C(=O)CCC(O)([SiH3])C#N", "type": "addition of hydrogen cyanide to the carbonyl group", "delta_h_kcal_per_mol": -14.8, "gibbs_energy_of_reaction_kcal_per_mol": -2.4}